Bond lengths and angles, computed (isolated molecules, atoms numbered as in the SMILES, hydrogens last)

O[C@@H]1C[C@H](OC[C@@H]2CCc3ccccc3SC2)S[C@@H]1Br:

bond: length (Å)
O1-C2: 1.402
C2-C3: 1.526
C3-C4: 1.521
C4-O5: 1.410
O5-C6: 1.422
C6-C7: 1.518
C7-C8: 1.527
C8-C9: 1.535
C9-C10: 1.503
C10:C11: 1.395
C11:C12: 1.390
C12:C13: 1.389
C13:C14: 1.389
C14:C15: 1.395
C15-S16: 1.767
S16-C17: 1.812
C4-S18: 1.833
S18-C19: 1.816
C19-Br20: 1.933
C19-C2: 1.536
C17-C7: 1.526
C15:C10: 1.403

angle: value (degrees)
O1-C2-C3: 112.1
O1-C2-C19: 113.8
C3-C2-C19: 103.7
C2-C3-C4: 106.4
C3-C4-O5: 107.8
C3-C4-S18: 105.1
O5-C4-S18: 113.1
C4-O5-C6: 113.4
O5-C6-C7: 109.0
C6-C7-C8: 110.8
C6-C7-C17: 109.8
C8-C7-C17: 114.2
C7-C8-C9: 115.0
C8-C9-C10: 115.2

C=CCCC(=O)Br:

bond: length (Å)
C1=C2: 1.332
C2-C3: 1.497
C3-C4: 1.525
C4-C5: 1.501
C5=O6: 1.181
C5-Br7: 1.972

angle: value (degrees)
C1-C2-C3: 124.2
C2-C3-C4: 110.8
C3-C4-C5: 112.3
C4-C5-O6: 128.1
C4-C5-Br7: 111.8
O6-C5-Br7: 120.2

O=C(NC(O)O)c1ccccc1:

bond: length (Å)
O1=C2: 1.231
C2-N3: 1.351
N3-C4: 1.462
C4-O5: 1.390
C4-O6: 1.385
C2-C7: 1.490
C7:C8: 1.395
C8:C9: 1.390
C9:C10: 1.390
C10:C11: 1.392
C11:C12: 1.388
C12:C7: 1.394

angle: value (degrees)
O1-C2-N3: 120.6
O1-C2-C7: 121.8
N3-C2-C7: 117.5
C2-N3-C4: 119.3
N3-C4-O5: 111.1
N3-C4-O6: 110.5
O5-C4-O6: 113.4
C2-C7-C8: 122.6
C2-C7-C12: 117.6
C8-C7-C12: 119.8
C7-C8-C9: 120.0
C8-C9-C10: 120.0
C9-C10-C11: 120.0
C10-C11-C12: 120.1